Deprotonation enthalpies of NNc1ccco1, computed (isolated molecules, 298.15 K, from a machine-learned potential, ±1.8 kJ/mol):

ion formed: atom, deprotonation enthalpy (kJ/mol)
- N[N-]c1ccco1: N, 1516.3
- [NH-]Nc1ccco1: N, 1598.9